One bond to hydrogen stretched or pressed: calculated positions (Å) and forces (eV/Å, ±0.009); atoms in the order of the SMILES, hydrogens last

molecule	bond	relaxed length (Å)	length (Å)	force on H, away from its neighbour (eV/Å)	energy above the relaxed shape (eV)
CC/C=C\N(C)CCC#N	C6–H18	1.089	1.306	-3.953	0.530
N#C[C@@H](O)[C@@H](O)Cc1ccc(F)cc1	C14–H24	1.082	0.952	6.738	0.388
CC/C=C\[S@@](C)=O	C1–H10	1.088	0.957	6.430	0.369
C#CC(C)=S	C4–H7	1.090	1.003	3.665	0.146
CN(C)CC[C@@H](Cl)C(=O)O	C1–H11	1.088	1.196	-2.665	0.160
CC(=O)Oc1ncccc1Oc1ccccc1	C16–H27	1.080	0.949	6.746	0.387

CC/C=C\N(C)CCC#N:

Positions:
C1 0.108 2.388 -2.339
C2 0.537 1.771 -1.010
C3 1.056 0.381 -1.189
C4 0.514 -0.727 -0.686
N5 -0.662 -0.736 0.128
C6 -1.701 -1.529 -0.521
C7 -0.371 -1.270 1.450
C8 0.490 -0.288 2.240
C9 0.797 -0.803 3.573
N10 1.023 -1.233 4.622
H11 0.930 2.386 -3.056
H12 -0.217 3.419 -2.204
H13 -0.717 1.826 -2.774
H14 1.321 2.389 -0.565
H15 -0.303 1.752 -0.316
H16 1.940 0.262 -1.808
H17 0.965 -1.702 -0.889
H18 -2.787 -1.501 0.204
H19 -1.401 -2.577 -0.660
H20 -1.919 -1.101 -1.497
H21 0.136 -2.245 1.397
H22 -1.316 -1.422 1.972
H23 1.426 -0.100 1.713
H24 -0.033 0.662 2.335

Forces:
C1 -0.003 0.021 -0.026
C2 -0.021 0.000 0.028
C3 -0.006 0.033 -0.024
C4 -0.064 -0.083 -0.024
N5 -0.220 -0.048 0.087
C6 -2.700 0.160 1.931
C7 -0.006 -0.009 0.050
C8 0.032 0.015 -0.009
C9 -0.015 0.014 -0.051
N10 0.008 -0.015 0.039
H11 -0.006 -0.001 0.006
H12 0.003 -0.017 0.003
H13 0.009 -0.001 -0.001
H14 0.003 -0.001 0.002
H15 0.017 -0.001 -0.007
H16 0.010 -0.004 0.006
H17 0.007 0.013 -0.004
H18 3.272 -0.100 -2.216
H19 -0.161 -0.009 0.138
H20 -0.165 0.032 0.085
H21 0.000 -0.008 -0.004
H22 0.014 0.007 -0.025
H23 -0.010 0.004 0.013
H24 0.000 -0.002 0.002

N#C[C@@H](O)[C@@H](O)Cc1ccc(F)cc1:

Positions:
N1 -3.646 -1.054 -1.979
C2 -2.594 -0.705 -2.305
C3 -1.231 -0.277 -2.701
O4 -1.276 0.754 -3.651
C5 -0.426 0.141 -1.475
O6 -1.055 1.324 -1.018
C7 -0.365 -0.936 -0.397
C8 0.420 -0.458 0.794
C9 1.815 -0.511 0.796
C10 2.552 -0.024 1.869
C11 1.871 0.521 2.943
F12 2.574 0.992 3.984
C13 0.491 0.592 2.982
C14 -0.229 0.097 1.897
H15 -0.744 -1.128 -3.177
H16 -1.515 1.556 -3.173
H17 0.585 0.366 -1.829
H18 -0.593 1.633 -0.233
H19 0.097 -1.830 -0.820
H20 -1.382 -1.193 -0.097
H21 2.335 -0.944 -0.049
H22 3.630 -0.066 1.883
H23 -0.001 1.019 3.842
H24 -1.180 0.130 1.912

Forces:
N1 -0.053 -0.019 0.014
C2 0.061 0.020 -0.019
C3 0.014 -0.038 0.008
O4 -0.002 0.010 -0.014
C5 -0.011 -0.028 -0.017
O6 -0.004 0.017 0.024
C7 -0.025 0.020 0.027
C8 0.146 0.000 0.033
C9 -0.012 0.000 -0.019
C10 -0.033 0.000 -0.013
C11 -0.035 0.007 0.035
F12 0.010 0.000 -0.004
C13 0.121 -0.024 -0.056
C14 6.529 -0.224 -0.112
H15 -0.012 0.018 0.011
H16 -0.002 0.006 0.001
H17 0.006 0.002 -0.005
H18 0.005 0.004 -0.005
H19 0.004 -0.002 0.002
H20 0.001 0.000 -0.010
H21 0.011 -0.006 -0.005
H22 0.019 0.001 0.004
H23 -0.009 0.002 0.007
H24 -6.733 0.233 0.115

CC/C=C\[S@@](C)=O:

Positions:
C1 -2.516 -0.667 1.025
C2 -1.533 -0.302 -0.085
C3 -0.612 0.794 0.347
C4 0.722 0.767 0.369
S5 1.691 -0.650 -0.078
C6 2.539 0.142 -1.451
O7 2.705 -0.820 0.990
H8 -1.986 -1.034 1.903
H9 -3.103 0.201 1.326
H10 -3.122 -1.348 0.733
H11 -2.090 0.036 -0.963
H12 -0.963 -1.179 -0.388
H13 -1.095 1.702 0.698
H14 1.316 1.596 0.739
H15 3.056 1.023 -1.073
H16 1.817 0.409 -2.219
H17 3.258 -0.578 -1.834

Forces:
C1 3.856 4.358 1.912
C2 0.056 0.060 0.034
C3 0.003 0.011 -0.013
C4 0.009 -0.001 -0.011
S5 0.003 0.007 0.017
C6 0.031 0.006 0.016
O7 -0.012 0.002 -0.012
H8 0.060 0.082 0.022
H9 0.073 0.070 0.036
H10 -4.057 -4.573 -1.992
H11 -0.001 -0.004 0.011
H12 -0.004 0.005 -0.001
H13 0.007 -0.013 -0.006
H14 0.001 -0.005 0.003
H15 -0.009 -0.004 -0.005
H16 -0.011 -0.003 -0.009
H17 -0.003 0.001 -0.003

C#CC(C)=S:

Positions:
C1 -0.547 -1.899 1.102
C2 -0.357 -1.056 0.257
C3 -0.117 -0.032 -0.706
C4 0.442 1.250 -0.162
S5 -0.438 -0.279 -2.283
H6 -0.721 -2.658 1.825
H7 1.311 1.065 0.304
H8 -0.242 1.659 0.583
H9 0.592 1.967 -0.961

Forces:
C1 0.003 -0.001 0.002
C2 0.011 0.004 -0.002
C3 -0.073 0.002 -0.049
C4 -2.990 0.653 -1.560
S5 -0.005 -0.018 -0.009
H6 -0.002 0.001 -0.001
H7 3.179 -0.670 1.697
H8 -0.063 0.013 -0.044
H9 -0.059 0.017 -0.034

CN(C)CC[C@@H](Cl)C(=O)O:

Positions:
C1 -0.178 1.649 -1.071
N2 0.456 0.363 -0.791
C3 1.486 0.082 -1.784
C4 -0.534 -0.714 -0.752
C5 -1.317 -0.782 0.552
C6 -0.517 -1.064 1.828
Cl7 0.734 -2.323 1.556
C8 0.148 0.143 2.497
O9 -0.100 0.403 3.645
O10 0.981 0.864 1.764
H11 0.648 2.514 -1.050
H12 -0.920 1.874 -0.309
H13 -0.666 1.646 -2.053
H14 1.982 -0.853 -1.534
H15 1.064 0.002 -2.794
H16 2.223 0.882 -1.778
H17 -1.242 -0.613 -1.586
H18 -0.004 -1.655 -0.885
H19 -2.050 -1.582 0.440
H20 -1.885 0.136 0.720
H21 -1.176 -1.476 2.585
H22 0.942 0.582 0.801

Forces:
C1 1.697 1.666 0.032
N2 0.061 0.108 -0.005
C3 0.016 -0.045 -0.028
C4 -0.035 0.016 0.012
C5 0.017 -0.014 -0.001
C6 0.003 0.007 0.024
Cl7 0.000 0.000 -0.011
C8 -0.009 -0.013 -0.007
O9 -0.003 0.003 0.008
O10 0.006 -0.002 -0.031
H11 -1.852 -1.916 -0.039
H12 0.047 0.072 0.027
H13 0.071 0.070 -0.010
H14 -0.009 0.015 0.000
H15 0.009 0.004 0.015
H16 -0.010 0.007 0.004
H17 0.004 -0.008 0.001
H18 -0.005 0.012 -0.002
H19 0.001 0.001 0.001
H20 -0.011 0.010 0.000
H21 0.002 -0.001 -0.014
H22 0.000 0.010 0.024

CC(=O)Oc1ncccc1Oc1ccccc1:

Positions:
C1 1.880 -3.023 1.886
C2 0.757 -2.055 1.702
O3 0.675 -0.957 2.177
O4 -0.203 -2.594 0.895
C5 -1.248 -1.756 0.565
N6 -2.429 -2.079 1.032
C7 -3.465 -1.301 0.689
C8 -3.331 -0.185 -0.119
C9 -2.072 0.143 -0.615
C10 -1.003 -0.665 -0.274
O11 0.266 -0.502 -0.750
C12 0.710 0.799 -0.918
C13 0.657 1.706 0.133
C14 1.162 2.986 -0.064
C15 1.718 3.346 -1.288
C16 1.773 2.420 -2.323
C17 1.263 1.137 -2.143
H18 2.380 -3.168 0.930
H19 2.580 -2.629 2.614
H20 1.490 -3.985 2.208
H21 -4.427 -1.589 1.086
H22 -4.192 0.419 -0.363
H23 -1.919 1.002 -1.252
H24 0.247 1.398 1.084
H25 1.129 3.699 0.747
H26 2.112 4.342 -1.432
H27 2.153 2.660 -3.159
H28 1.289 0.401 -2.933

Forces:
C1 0.009 0.023 -0.004
C2 -0.015 -0.024 -0.020
O3 0.003 0.028 0.020
O4 0.026 -0.015 0.009
C5 -0.004 0.043 -0.025
N6 -0.035 -0.004 0.013
C7 0.041 -0.002 -0.015
C8 -0.014 0.023 -0.004
C9 0.003 -0.031 0.013
C10 0.015 -0.025 0.004
O11 -0.027 -0.018 0.014
C12 -0.011 -0.006 -0.012
C13 0.028 0.035 -0.012
C14 -0.009 -0.010 -0.004
C15 -0.046 -0.046 0.100
C16 -2.628 -1.664 5.747
C17 -0.027 0.021 0.111
H18 0.000 -0.003 -0.002
H19 -0.006 -0.007 -0.001
H20 -0.001 -0.012 0.005
H21 -0.007 -0.003 0.009
H22 0.004 -0.009 0.000
H23 -0.007 0.011 -0.007
H24 -0.001 -0.006 -0.002
H25 0.001 0.006 0.015
H26 -0.003 -0.011 -0.007
H27 2.706 1.707 -5.939
H28 0.004 -0.002 -0.006